# Conformers, computed (gas phase, atoms numbered as in the SMILES, hydrogens last, from a machine-learned potential, ±0.1 kcal/mol)

## N=C(CCCO)OCC(F)F

{"conformer": "1", "shape": "N1-C2-C3-C4 90°; C2-C3-C4-C5 55°; C3-C4-C5-O6 54°; C4-C5-O6-H19 -83°; N1-C2-O7-C8 2°", "delta_e_kcal_per_mol": 0.00}
{"conformer": "2", "shape": "N1-C2-C3-C4 -107°; C2-C3-C4-C5 58°; C3-C4-C5-O6 57°; C4-C5-O6-H19 -179°; N1-C2-O7-C8 3°", "delta_e_kcal_per_mol": 0.21}
{"conformer": "3", "shape": "N1-C2-C3-C4 109°; C2-C3-C4-C5 179°; C3-C4-C5-O6 61°; C4-C5-O6-H19 178°; N1-C2-O7-C8 2°", "delta_e_kcal_per_mol": 0.76}
{"conformer": "4", "shape": "N1-C2-C3-C4 91°; C2-C3-C4-C5 55°; C3-C4-C5-O6 56°; C4-C5-O6-H19 -86°; N1-C2-O7-C8 -2°", "delta_e_kcal_per_mol": 1.05}
{"conformer": "5", "shape": "N1-C2-C3-C4 112°; C2-C3-C4-C5 179°; C3-C4-C5-O6 61°; C4-C5-O6-H19 179°; N1-C2-O7-C8 -2°", "delta_e_kcal_per_mol": 1.27}

## N=C(CCCO)OCS

{"conformer": "1", "shape": "N1-C2-C3-C4 107°; C2-C3-C4-C5 -56°; C3-C4-C5-O6 86°; C4-C5-O6-H17 -70°; N1-C2-O7-C8 -2°", "delta_e_kcal_per_mol": 0.00}
{"conformer": "2", "shape": "N1-C2-C3-C4 102°; C2-C3-C4-C5 175°; C3-C4-C5-O6 62°; C4-C5-O6-H17 -78°; N1-C2-O7-C8 -3°", "delta_e_kcal_per_mol": 0.23}
{"conformer": "3", "shape": "N1-C2-C3-C4 -92°; C2-C3-C4-C5 93°; C3-C4-C5-O6 -53°; C4-C5-O6-H17 -59°; N1-C2-O7-C8 1°", "delta_e_kcal_per_mol": 0.85}
{"conformer": "4", "shape": "N1-C2-C3-C4 -107°; C2-C3-C4-C5 64°; C3-C4-C5-O6 57°; C4-C5-O6-H17 69°; N1-C2-O7-C8 0°", "delta_e_kcal_per_mol": 1.39}
{"conformer": "5", "shape": "N1-C2-C3-C4 -88°; C2-C3-C4-C5 51°; C3-C4-C5-O6 48°; C4-C5-O6-H17 -76°; N1-C2-O7-C8 0°; hydrogen bond O6-H···N1 2.12 Å", "delta_e_kcal_per_mol": 2.35}

## N=C(CCCO)OCc1cccs1

{"conformer": "1", "shape": "N1-C2-C3-C4 91°; C2-C3-C4-C5 53°; C3-C4-C5-O6 55°; C4-C5-O6-H21 -80°; N1-C2-O7-C8 -1°", "delta_e_kcal_per_mol": 0.00}
{"conformer": "2", "shape": "N1-C2-C3-C4 -111°; C2-C3-C4-C5 59°; C3-C4-C5-O6 58°; C4-C5-O6-H21 -179°; N1-C2-O7-C8 0°", "delta_e_kcal_per_mol": 0.71}
{"conformer": "3", "shape": "N1-C2-C3-C4 -107°; C2-C3-C4-C5 58°; C3-C4-C5-O6 58°; C4-C5-O6-H21 -178°; N1-C2-O7-C8 -1°", "delta_e_kcal_per_mol": 0.81}
{"conformer": "4", "shape": "N1-C2-C3-C4 -108°; C2-C3-C4-C5 64°; C3-C4-C5-O6 59°; C4-C5-O6-H21 69°; N1-C2-O7-C8 -1°", "delta_e_kcal_per_mol": 1.40}
{"conformer": "5", "shape": "N1-C2-C3-C4 118°; C2-C3-C4-C5 -177°; C3-C4-C5-O6 61°; C4-C5-O6-H21 70°; N1-C2-O7-C8 1°", "delta_e_kcal_per_mol": 1.88}

## N=C(CCCO)OCc1ccncc1

{"conformer": "1", "shape": "N1-C2-C3-C4 107°; C2-C3-C4-C5 -59°; C3-C4-C5-O6 -58°; C4-C5-O6-H22 -180°; N1-C2-O7-C8 0°", "delta_e_kcal_per_mol": 0.00}
{"conformer": "2", "shape": "N1-C2-C3-C4 114°; C2-C3-C4-C5 -59°; C3-C4-C5-O6 -59°; C4-C5-O6-H22 179°; N1-C2-O7-C8 0°", "delta_e_kcal_per_mol": 0.01}
{"conformer": "3", "shape": "N1-C2-C3-C4 116°; C2-C3-C4-C5 -57°; C3-C4-C5-O6 -179°; C4-C5-O6-H22 -169°; N1-C2-O7-C8 -12°", "delta_e_kcal_per_mol": 0.37}
{"conformer": "4", "shape": "N1-C2-C3-C4 108°; C2-C3-C4-C5 -178°; C3-C4-C5-O6 61°; C4-C5-O6-H22 180°; N1-C2-O7-C8 -4°", "delta_e_kcal_per_mol": 0.88}
{"conformer": "5", "shape": "N1-C2-C3-C4 101°; C2-C3-C4-C5 -72°; C3-C4-C5-O6 68°; C4-C5-O6-H22 -69°; N1-C2-O7-C8 5°; hydrogen bond O6-H···N1 2.18 Å", "delta_e_kcal_per_mol": 1.01}

## N=C(CCCl)OCCCl

{"conformer": "1", "shape": "N1-C2-C3-C4 -126°; C2-C3-C4-Cl5 60°; N1-C2-O6-C7 3°; C2-O6-C7-C8 80°; O6-C7-C8-Cl9 175°", "delta_e_kcal_per_mol": 0.00}
{"conformer": "2", "shape": "N1-C2-C3-C4 -127°; C2-C3-C4-Cl5 63°; N1-C2-O6-C7 1°; C2-O6-C7-C8 -78°; O6-C7-C8-Cl9 -61°", "delta_e_kcal_per_mol": 0.11}
{"conformer": "3", "shape": "N1-C2-C3-C4 119°; C2-C3-C4-Cl5 -179°; N1-C2-O6-C7 -3°; C2-O6-C7-C8 -175°; O6-C7-C8-Cl9 66°", "delta_e_kcal_per_mol": 0.62}
{"conformer": "4", "shape": "N1-C2-C3-C4 -119°; C2-C3-C4-Cl5 179°; N1-C2-O6-C7 2°; C2-O6-C7-C8 -81°; O6-C7-C8-Cl9 -174°", "delta_e_kcal_per_mol": 0.86}

## N=C(CCCl)OCCc1ccccc1

{"conformer": "1", "shape": "N1-C2-C3-C4 -109°; C2-C3-C4-Cl5 72°; N1-C2-O6-C7 1°; C2-O6-C7-C8 79°; O6-C7-C8-C9 53°", "delta_e_kcal_per_mol": 0.00}
{"conformer": "2", "shape": "N1-C2-C3-C4 118°; C2-C3-C4-Cl5 179°; N1-C2-O6-C7 -2°; C2-O6-C7-C8 -75°; O6-C7-C8-C9 -48°", "delta_e_kcal_per_mol": 0.94}
{"conformer": "3", "shape": "N1-C2-C3-C4 130°; C2-C3-C4-Cl5 -62°; N1-C2-O6-C7 0°; C2-O6-C7-C8 178°; O6-C7-C8-C9 -64°", "delta_e_kcal_per_mol": 1.19}
{"conformer": "4", "shape": "N1-C2-C3-C4 -119°; C2-C3-C4-Cl5 179°; N1-C2-O6-C7 0°; C2-O6-C7-C8 -81°; O6-C7-C8-C9 -180°", "delta_e_kcal_per_mol": 1.40}
{"conformer": "5", "shape": "N1-C2-C3-C4 -120°; C2-C3-C4-Cl5 180°; N1-C2-O6-C7 -3°; C2-O6-C7-C8 -176°; O6-C7-C8-C9 63°", "delta_e_kcal_per_mol": 1.61}